(NaBO2)3 clusters (from a machine-learned potential, ±0.5 kcal/mol), computed:

| isomer | shape | neighbours per atom | relative energy (kcal/mol) |
| --- | --- | --- | --- |
| A | compact | 3.0 | 0 |
| B | flat | 2.5 | 0 |
| C | flat | 2.0 | 3 |
| D | flat | 2.7 | 3 |
| E | compact | 2.7 | 5 |
| F | flattened | 2.7 | 5 |

Isomer A (Å):
O (0.16, -2.42, -1.35); Na (2.25, -2.24, -0.59); Na (-0.60, -1.65, 2.36); B (-0.23, -2.64, 0.00); O (-1.06, -0.36, -1.25); B (0.18, -1.01, -1.52); Na (0.14, 1.33, -0.43); O (-1.22, 0.18, 1.07); B (-1.38, -0.69, 0.09); O (-1.49, -2.08, 0.36); O (0.65, -2.99, 0.92); O (1.31, -0.34, -1.56)

Neighbours:
B: 3 with 3 O
Na: 3 with 3 O
O: 3 with 2 B and 1 Na, 3 with 1 B and 2 Na

Isomer B (Å):
12
B3Na3O6
O      -1.480     -1.538     -0.013
Na     -3.622     -1.852      0.239
Na      0.614      1.439      2.743
B      -1.613     -0.624      1.087
O       0.859     -1.089     -0.215
B      -0.289     -1.804     -0.699
Na      1.932     -2.116     -1.806
O       1.876      0.500      1.286
B       0.851     -0.170      0.841
O      -0.429      0.021      1.463
O      -2.784     -0.459      1.634
O      -0.149     -2.617     -1.708

Neighbours:
B: 3 with 3 O
Na: 3 with 2 O
O: 3 with 2 B and 1 Na, 3 with 1 B and 1 Na

Isomer C (Å):
B -1.658 -1.468 -3.016
O -2.235 -2.206 -2.181
O -1.062 -0.720 -3.829
B -0.166 -1.553 2.019
B 2.286 1.603 -1.390
Na 2.155 0.623 1.650
Na -2.197 -2.748 -0.134
O -1.107 -2.283 1.623
O 2.634 1.574 -0.184
O 0.778 -0.811 2.385
Na 0.504 0.707 -3.885
O 1.916 1.610 -2.589

Neighbours:
B: 3 with 2 O
Na: 3 with 2 O
O: 6 with 1 B and 1 Na

(NaF)5 clusters (±0.5 kcal/mol):

| isomer | shape | neighbours per atom | relative energy (kcal/mol) |
| --- | --- | --- | --- |
| A | compact | 2.8 | 0 |
| B | compact | 3.0 | 2 |
| C | compact | 3.0 | 3 |
| D | compact | 3.4 | 4 |
| E | compact | 3.2 | 5 |
| F | compact | 2.8 | 11 |
| G | flat | 2.6 | 11 |

Isomer A (Å):
Na (2.07, 2.31, 1.65); F (0.52, 0.28, -1.71); Na (0.74, -0.80, 0.12); F (1.86, 3.38, -0.04); Na (0.39, 2.37, -1.13); F (-1.60, 1.92, -0.37); Na (-1.30, 0.77, 1.40); F (0.84, 0.63, 1.75); F (-1.37, -1.08, 0.32); Na (-1.60, 0.07, -1.46)

Neighbours:
F: 4 with 3 Na, 1 with 2 Na
Na: 4 with 3 F, 1 with 2 F

Isomer B (Å):
Na (0.52, -1.37, -0.94); F (-0.67, 0.45, -0.48); Na (1.28, 1.37, 0.02); Na (-2.12, -1.08, 0.57); Na (1.11, -0.86, 1.82); F (2.21, -0.51, -0.05); F (-3.05, 0.33, 1.73); Na (-1.39, 1.51, 1.49); F (0.65, 1.25, 2.04); F (-0.31, -2.18, 0.83)

Neighbours:
F: 3 with 3 Na, 1 with 4 Na, 1 with 2 Na
Na: 5 with 3 F

Isomer C (Å):
atom,x,y,z
Na,1.431,1.994,-0.968
F,0.139,1.024,-2.330
Na,2.729,-0.716,1.244
F,2.556,0.256,-0.535
Na,-1.574,1.513,-1.228
F,-0.242,2.135,0.416
Na,-0.845,0.349,1.504
F,-1.759,-0.342,-0.271
F,0.731,-1.062,1.443
Na,0.379,-0.639,-0.857

Neighbours:
F: 5 with 3 Na
Na: 3 with 3 F, 1 with 2 F, 1 with 4 F

As2O3 clusters (±0.5 kcal/mol):

isomer	shape	neighbours per atom	relative energy (kcal/mol)
A	round	2.4	0
B	compact	2.0	8
C	long	1.6	10
D	flat	1.6	15
E	long	1.6	64

Isomer A (Å):
atom,x,y,z
As,-0.325,0.517,0.314
O,-0.443,-0.835,-0.907
O,0.914,1.161,-0.862
O,-1.494,1.337,-0.824
As,-0.357,0.592,-2.043

Neighbours:
As: 2 with 3 O
O: 3 with 2 As

Isomer B (Å):
O 0.877 -2.901 -0.442
O 1.485 -0.092 -0.264
As 1.093 -1.098 -1.448
As -0.803 -2.842 -0.389
O -0.941 -1.351 -1.154

Neighbours:
As: 1 with 3 O, 1 with 2 O
O: 2 with 2 As, 1 with 1 As

Isomer C (Å):
As -0.610 1.777 -0.311
O 0.437 0.412 0.170
As 0.049 -0.873 1.348
O -1.508 -1.215 1.122
O -1.348 2.254 1.039

Neighbours:
As: 2 with 2 O
O: 2 with 1 As, 1 with 2 As

P2O3 clusters (from a machine-learned potential, ±0.05 eV):

{"isomer": "A", "shape": "long", "neighbours per atom": "1.6", "relative energy (eV)": "0.0"}
{"isomer": "B", "shape": "flat", "neighbours per atom": "1.6", "relative energy (eV)": "0.1"}
{"isomer": "C", "shape": "compact", "neighbours per atom": "2.0", "relative energy (eV)": "0.3"}
{"isomer": "D", "shape": "round", "neighbours per atom": "2.4", "relative energy (eV)": "0.7"}
{"isomer": "E", "shape": "long", "neighbours per atom": "1.6", "relative energy (eV)": "1.4"}

Isomer A (Å):
O (0.80, 1.08, -0.33); P (-0.78, -1.47, -1.96); O (-1.91, -0.55, -1.86); P (0.63, -0.17, 0.40); O (0.16, -1.36, -0.63)

Neighbours:
O: 2 with 1 P, 1 with 2 P
P: 2 with 2 O

Isomer B (Å):
O (0.46, 0.23, 0.70); O (-1.22, -1.46, 1.49); P (-0.68, -0.86, 0.28); P (1.69, 0.95, -0.11); O (2.11, 2.12, 0.64)

Neighbours:
O: 2 with 1 P, 1 with 2 P
P: 2 with 2 O

Isomer C (Å):
O (0.61, 1.39, 1.04); P (-0.19, -0.82, -1.35); O (-1.04, 0.37, -0.90); P (-0.34, 0.29, 0.96); O (0.59, -1.11, -0.07)

Neighbours:
O: 2 with 2 P, 1 with 1 P
P: 1 with 2 O, 1 with 3 O